Electron affinities of radicals (computed, gas phase, 298.15 K, from a machine-learned potential, ±3 kJ/mol)

radical: anion, electron affinity (kJ/mol)
- [CH2]C(=O)OC=CN(C)CCc1ccccc1: [CH2-]C(=O)OC=CN(C)CCc1ccccc1, 204.2